# Calculated bond dissociation enthalpies (isolated molecules, 298.15 K, machine-learned potential, ±0.5 kcal/mol)

## O=[N+]([O-])C1CCCCC1F

bond: radicals formed | bond dissociation enthalpy (kcal/mol)
- C-F: O=[N+]([O-])C1[CH]CCCC1 + fluorine atom, [F] | 113.8
- C-H: O=[N+]([O-])C1[CH]CCCC1F + hydrogen atom, [H] | 100.9
- C-H: O=[N+]([O-])C1CCC[CH]C1F + hydrogen atom, [H] | 100.5
- C-H: O=[N+]([O-])C1CCCC[C]1F + hydrogen atom, [H] | 100.5
- C-H: O=[N+]([O-])C1C[CH]CCC1F + hydrogen atom, [H] | 99.6
- C-H: O=[N+]([O-])C1CC[CH]CC1F + hydrogen atom, [H] | 99.6
- C-H: O=[N+]([O-])[C]1CCCCC1F + hydrogen atom, [H] | 97.1
- C-N: O=[N+][O-] + FC1[CH]CCCC1 | 62.0

## CC(S)CCO

- O-H: CC(S)CC[O] + hydrogen atom, [H] | 104.9
- C-H: [CH2]C(S)CCO + hydrogen atom, [H] | 100.8
- C-H: CC(S)[CH]CO + hydrogen atom, [H] | 100.6
- C-H: CC(S)C[CH]O + hydrogen atom, [H] | 95.8
- C-O: [CH2]CC(C)S + hydroxyl radical, [OH] | 94.8
- C-H: C[C](S)CCO + hydrogen atom, [H] | 92.4
- S-H: CC([S])CCO + hydrogen atom, [H] | 87.6
- C-C: [CH2]C(C)S + [CH2]O | 86.2
- C-C: C[CH]S + [CH2]CO | 84.2
- C-C: methyl radical, [CH3] + OCC[CH]S | 84.1
- C-S: C[CH]CCO + sulfanyl radical, [SH] | 74.5

## CC#CC(CC1CO1)(OC)OC

- C-C: methyl radical, [CH3] + [C]#CC(CC1CO1)(OC)OC | 125.9
- C-C: [C]#CC + CO[C](CC1CO1)OC | 117.7
- C-H: CC#CC(CC1[CH]O1)(OC)OC + hydrogen atom, [H] | 103.8
- C-H: CC#CC(C[C]1CO1)(OC)OC + hydrogen atom, [H] | 103.3
- C-H: CC#CC([CH]C1CO1)(OC)OC + hydrogen atom, [H] | 98.1
- C-C: [CH2]C(C#CC)(OC)OC + [CH]1CO1 | 97.6
- C-H: [CH2]OC(C#CC)(CC1CO1)OC + hydrogen atom, [H] | 97.5
- C-H: [CH2]C#CC(CC1CO1)(OC)OC + hydrogen atom, [H] | 91.2
- C-O: CC#CC([O])(CC1CO1)OC + methyl radical, [CH3] | 84.7
- C-C: CC#C[C](OC)OC + [CH2]C1CO1 | 77.4
- C-O: CC#C[C](CC1CO1)OC + methoxy radical, C[O] | 75.6

## COP(=O)(O)OCC(F)(F)F

- C-F: COP(=O)(O)OC[C](F)F + fluorine atom, [F] | 127.1
- O-P: CO[P](=O)OCC(F)(F)F + hydroxyl radical, [OH] | 124.0
- O-H: COP([O])(=O)OCC(F)(F)F + hydrogen atom, [H] | 115.2
- O-P: methoxy radical, C[O] + O=[P](O)OCC(F)(F)F | 113.4
- O-P: CO[P](=O)O + [O]CC(F)(F)F | 112.7
- C-H: [CH2]OP(=O)(O)OCC(F)(F)F + hydrogen atom, [H] | 100.9
- C-H: COP(=O)(O)O[CH]C(F)(F)F + hydrogen atom, [H] | 100.1
- C-C: [CH2]OP(=O)(O)OC + F[C](F)F | 97.3
- C-O: methyl radical, [CH3] + [O]P(=O)(O)OCC(F)(F)F | 92.4
- C-O: COP([O])(=O)O + [CH2]C(F)(F)F | 91.1

## CCC1CCN(CN)C(=O)C1

- N-H: CCC1CCN(C[NH])C(=O)C1 + hydrogen atom, [H] | 101.5
- C-H: [CH2]CC1CCN(CN)C(=O)C1 + hydrogen atom, [H] | 101.3
- C-H: CCC1[CH]CN(CN)C(=O)C1 + hydrogen atom, [H] | 99.9
- C-H: C[CH]C1CCN(CN)C(=O)C1 + hydrogen atom, [H] | 98.9
- C-H: CC[C]1CCN(CN)C(=O)C1 + hydrogen atom, [H] | 97.5
- C-H: CCC1CCN([CH]N)C(=O)C1 + hydrogen atom, [H] | 96.5
- C-H: CCC1[CH]C(=O)N(CN)CC1 + hydrogen atom, [H] | 94.0
- C-H: CCC1C[CH]N(CN)C(=O)C1 + hydrogen atom, [H] | 90.2
- C-C: methyl radical, [CH3] + [CH2]C1CCN(CN)C(=O)C1 | 89.9
- C-N: CCC1CC[N]C(=O)C1 + [CH2]N | 89.2
- C-C: ethyl radical, [CH2]C + NCN1CC[CH]CC1=O | 88.1
- C-N: [CH2]N1CCC(CC)CC1=O + amino radical, [NH2] | 82.3

## CC(C)(C)c1cccc(C#N)n1

- C-C: CC(C)(C)c1ccc[c]n1 + [C]#N | 125.9
- C-H: CC(C)(C)c1cc[c]c(C#N)n1 + hydrogen atom, [H] | 114.9
- C-H: CC(C)(C)c1c[c]cc(C#N)n1 + hydrogen atom, [H] | 112.5
- C-H: CC(C)(C)c1[c]ccc(C#N)n1 + hydrogen atom, [H] | 112.4
- C-H: [CH2]C(C)(C)c1cccc(C#N)n1 + hydrogen atom, [H] | 102.4
- C-C: tert-butyl radical, C[C](C)C + N#Cc1ccc[c]n1 | 97.6
- C-C: methyl radical, [CH3] + C[C](C)c1cccc(C#N)n1 | 75.9